Calculated conformers (gas phase, atoms numbered as in the SMILES, hydrogens last, from a machine-learned potential, ±0.4 kJ/mol)

C1CCC(O[C@@H]2CCC[C@@H]3CCC[C@@H]32)CC1:

conformer	shape	ΔE (kJ/mol)
1	C3-C4-O5-C6 83°; C4-O5-C6-C7 -158°; O5 on C4 equatorial; O5 on C6 equatorial; C11 on C10 equatorial; C13 on C14 axial	0.00
2	C3-C4-O5-C6 155°; C4-O5-C6-C7 -84°; O5 on C4 equatorial; O5 on C6 equatorial; C11 on C10 equatorial; C13 on C14 axial	0.49
3	C3-C4-O5-C6 110°; C4-O5-C6-C7 -70°; O5 on C4 axial; O5 on C6 equatorial; C11 on C10 equatorial; C13 on C14 axial	3.28
4	C3-C4-O5-C6 72°; C4-O5-C6-C7 -110°	12.57
5	C3-C4-O5-C6 159°; C4-O5-C6-C7 -87°	22.69

C1CCC(O[C@@H]2CCC[C@H]3CCC[C@@H]32)CC1:

conformer	shape	ΔE (kJ/mol)
1	C3-C4-O5-C6 -85°; C4-O5-C6-C7 -89°; O5 on C4 equatorial; O5 on C6 axial; C11 on C10 equatorial; C13 on C14 equatorial	0.00
2	C3-C4-O5-C6 -59°; C4-O5-C6-C7 -58°; O5 on C4 equatorial; O5 on C6 axial; C11 on C10 equatorial; C13 on C14 equatorial	2.42
3	C3-C4-O5-C6 -122°; C4-O5-C6-C7 -75°; O5 on C4 equatorial; O5 on C6 axial; C11 on C10 equatorial; C13 on C14 equatorial	2.50
4	C3-C4-O5-C6 -85°; C4-O5-C6-C7 -88°	25.27
5	C3-C4-O5-C6 81°; C4-O5-C6-C7 -143°	25.63

C1CCC(O[C@@H]2CCC[C@H]3CCC[C@H]32)CC1:

conformer	shape	ΔE (kJ/mol)
1	C3-C4-O5-C6 154°; C4-O5-C6-C7 -86°; O5 on C4 equatorial; O5 on C6 equatorial; C11 on C10 axial; C13 on C14 equatorial	0.00
2	C3-C4-O5-C6 -152°; C4-O5-C6-C7 -153°; O5 on C4 equatorial; O5 on C6 axial; C11 on C10 equatorial; C13 on C14 axial	2.63
3	C3-C4-O5-C6 -85°; C4-O5-C6-C7 -86°; O5 on C4 equatorial; O5 on C6 axial; C11 on C10 equatorial; C13 on C14 axial	2.67
4	C3-C4-O5-C6 72°; C4-O5-C6-C7 -114°; O5 on C4 equatorial; O5 on C6 equatorial; C11 on C10 axial; C13 on C14 equatorial	2.78
5	C3-C4-O5-C6 173°; C4-O5-C6-C7 -69°; O5 on C4 equatorial; O5 on C6 equatorial; C11 on C10 axial; C13 on C14 equatorial	3.19